## Enthalpies of isomers, calculated (gas phase, 298.15 K, ±0.2 kcal/mol)

### C6H9N

isomer,relative enthalpy (kcal/mol)
C#CC[C@@H]1C[C@@H]1N,0.0
C#CC[C@@H]1C[C@H]1N,0.0

### C13H19NO4S

isomer,relative enthalpy (kcal/mol)
CO[C@@]1(C)C[C@@H](O)C[C@@H]1S(=O)(=O)Nc1ccccc1,0.0
CO[C@@]1(C)C[C@@H](O)C[C@H]1S(=O)(=O)Nc1ccccc1,0.2
CO[C@@]1(C)C[C@H](O)C[C@H]1S(=O)(=O)Nc1ccccc1,1.4
CO[C@@]1(C)C[C@H](O)C[C@@H]1S(=O)(=O)Nc1ccccc1,1.8

### C10H11NO4Si

isomer,relative enthalpy (kcal/mol)
O=C(/C=C/[C@@H](O)[SiH3])c1ccc([N+](=O)[O-])cc1,0.0
O=C(/C=C\[C@@H](O)[SiH3])c1ccc([N+](=O)[O-])cc1,0.9

### C10H16O

isomer,relative enthalpy (kcal/mol)
C=C(/C=C/C(C)=O)C(C)(C)C,0.0
C=C(/C=C\C(C)=O)C(C)(C)C,4.3